Reaction thermochemistry, computed (isolated molecules, 298.15 K, ±3 kJ/mol)

reaction: type | heat of reaction (kJ/mol) | ΔG (kJ/mol)
- ONC1CCOCCCC1C(F)(F)F + chlorine, ClCl = ONC1(Cl)CCOCCCC1C(F)(F)F + hydrogen chloride, Cl: chlorination of a saturated carbon | -113.6 | -108.9
- ONC1CCOCCCC1C(F)(F)F + methane, C = CC1CCCOCCC1NO + fluoroform, FC(F)F: exchange of groups with methane | 44.2 | 36.0